Conformers, computed (isolated molecules, atoms numbered as in the SMILES, hydrogens last, ±0.1 kcal/mol)

C[C@H](CC1CC1)[C@H]1C[C@H](O[C@@H]2CCN(C(N)=O)C2)CN[C@@H]1P(C)C:

conformer,shape,energy above the lowest (kcal/mol)
1,C1-C2-C3-C4 -61°; C2-C3-C4-C5 -161°; C1-C2-C7-C8 -175°; C8-C9-O10-C11 147°; C9-O10-C11-C12 -171°; C2 on C7 axial; O10 on C9 equatorial; P22 on C21 axial,0.00
2,C1-C2-C3-C4 58°; C2-C3-C4-C5 74°; C1-C2-C7-C8 -84°; C8-C9-O10-C11 96°; C9-O10-C11-C12 56°; C2 on C7 axial; O10 on C9 equatorial; P22 on C21 axial,1.81
3,C1-C2-C3-C4 170°; C2-C3-C4-C5 105°; C1-C2-C7-C8 74°; C8-C9-O10-C11 -55°; C9-O10-C11-C12 -150°; C2 on C7 equatorial; O10 on C9 axial; P22 on C21 equatorial,2.12
4,C1-C2-C3-C4 64°; C2-C3-C4-C5 78°; C1-C2-C7-C8 72°; C8-C9-O10-C11 96°; C9-O10-C11-C12 -75°,2.78
5,C1-C2-C3-C4 56°; C2-C3-C4-C5 -165°; C1-C2-C7-C8 169°; C8-C9-O10-C11 67°; C9-O10-C11-C12 -101°,4.03

C=C/C=C(/F)C(=O)c1ccco1:

conformer,shape,energy above the lowest (kcal/mol)
1,C1-C2-C3-C4 -180°; C3-C4-C6-O7 0°; C4-C6-C8-C9 0°,0.00
2,C1-C2-C3-C4 -180°; C3-C4-C6-O7 -21°; C4-C6-C8-C9 173°,1.29
3,C1-C2-C3-C4 -179°; C3-C4-C6-O7 -136°; C4-C6-C8-C9 -165°,3.10
4,C1-C2-C3-C4 44°; C3-C4-C6-O7 -133°; C4-C6-C8-C9 -168°,5.55

O=C(CF)CBr:

conformer,shape,energy above the lowest (kcal/mol)
1,O1-C2-C3-F4 -162°; O1-C2-C5-Br6 -109°,0.00
2,O1-C2-C3-F4 179°; O1-C2-C5-Br6 0°,0.82
3,O1-C2-C3-F4 -11°; O1-C2-C5-Br6 -144°,1.74

CC(=O)N(Cc1cccc2[nH]cnc12)c1ccncc1:

conformer,shape,energy above the lowest (kcal/mol)
1,C1-C2-N4-C5 -180°; C2-N4-C5-C6 92°; N4-C5-C6-C7 -83°; C2-N4-C15-C16 -56°,0.00
2,C1-C2-N4-C5 -8°; C2-N4-C5-C6 -82°; N4-C5-C6-C7 0°; C2-N4-C15-C16 148°,0.44
3,C1-C2-N4-C5 -169°; C2-N4-C5-C6 -123°; N4-C5-C6-C7 64°; C2-N4-C15-C16 -140°,0.51
4,C1-C2-N4-C5 -172°; C2-N4-C5-C6 86°; N4-C5-C6-C7 -66°; C2-N4-C15-C16 45°,0.92
5,C1-C2-N4-C5 -170°; C2-N4-C5-C6 72°; N4-C5-C6-C7 -93°; C2-N4-C15-C16 -145°,0.94